A relaxed molecule: calculated positions (Å); atoms in the order of the SMILES, hydrogens last

C[Si](C)(C)/C=C\C(=O)OCC=O

atom	x (Å)	y (Å)	z (Å)
C1	-0.133	2.471	0.602
Si2	-0.469	0.867	1.490
C3	-1.443	1.251	3.042
C4	1.093	-0.027	1.971
C5	-1.625	-0.257	0.504
C6	-1.460	-0.861	-0.681
C7	-0.230	-0.707	-1.480
O8	0.717	-0.013	-1.206
O9	-0.295	-1.446	-2.611
C10	0.886	-1.427	-3.385
C11	1.980	-2.267	-2.774
O12	1.864	-2.887	-1.751
H13	0.488	2.318	-0.278
H14	0.379	3.162	1.275
H15	-1.066	2.944	0.291
H16	-1.706	0.340	3.583
H17	-2.370	1.777	2.806
H18	-0.866	1.884	3.718
H19	0.862	-0.946	2.512
H20	1.691	-0.283	1.100
H21	1.693	0.604	2.630
H22	-2.580	-0.465	0.984
H23	-2.216	-1.504	-1.113
H24	1.259	-0.410	-3.516
H25	0.627	-1.839	-4.359
H26	2.921	-2.279	-3.355

Double bonds: C5=C6, C7=O8, C11=O12

C5=C6 Z: Si2 and C7 on the same side